# Effects of one substituent, calculated (gas phase, 298.15 K, ±0.5 kcal/mol)

## Bond dissociation enthalpy

substituent	molecule	product	bond dissociation enthalpy (kcal/mol)
isopropyl	CC(C)CC(C)CN	CC(C)CC(C)C[NH] + [H]	99.1
mercapto	CC(CN)CS	CC(C[NH])CS + [H]	99.5
trifluoromethyl	CC(CN)CC(F)(F)F	CC(C[NH])CC(F)(F)F + [H]	99.7
methylsulfonyl	CC(CN)CS(C)(=O)=O	CC(C[NH])CS(C)(=O)=O + [H]	100.7
acetoxy	CC(=O)OCC(C)CN	CC(=O)OCC(C)C[NH] + [H]	100.8

substituent	molecule	product	bond dissociation enthalpy (kcal/mol)
H	Fc1ccc(C[SiH3])cc1	Fc1ccc([CH][SiH3])cc1 + [H]	88.2
formyl	O=C[SiH2]Cc1ccc(F)cc1	O=C[SiH2][CH]c1ccc(F)cc1 + [H]	88.3
dihydroxyboryl	OB(O)[SiH2]Cc1ccc(F)cc1	OB(O)[SiH2][CH]c1ccc(F)cc1 + [H]	88.6
ethynyl	C#C[SiH2]Cc1ccc(F)cc1	C#C[SiH2][CH]c1ccc(F)cc1 + [H]	88.6
cyanomethyl	N#CC[SiH2]Cc1ccc(F)cc1	N#CC[SiH2][CH]c1ccc(F)cc1 + [H]	90.0

## Deprotonation enthalpy

substituent	molecule	product	deprotonation enthalpy (kcal/mol)
carbamoyl	CC(=O)OCC(=O)C(=O)CC(N)=O	CC(=O)OCC(=O)C(=O)[CH-]C(N)=O	324.8
ethynyl	C#CCC(=O)C(=O)COC(C)=O	C#C[CH-]C(=O)C(=O)COC(C)=O	333.1
propynyl	CC#CCC(=O)C(=O)COC(C)=O	CC#C[CH-]C(=O)C(=O)COC(C)=O	336.4
silyl	CC(=O)OCC(=O)C(=O)C[SiH3]	CC(=O)OCC(=O)C(=O)[CH-][SiH3]	338.4
H	CC(=O)OCC(=O)C(C)=O	[CH2-]C(=O)C(=O)COC(C)=O	349.7